Acidities (computed, gas phase, 298.15 K, from a machine-learned potential, ±0.5 kcal/mol)

N#CC1CCCC(C(N)=O)N1:

| ion formed | atom | deprotonation enthalpy (kcal/mol) |
| --- | --- | --- |
| N#CC1CCCC(C([NH-])=O)N1 | N | 350.3 |
| N#CC1CCCC(C(N)=O)[N-]1 | N | 359.3 |
| N#C[C-]1CCCC(C(N)=O)N1 | C | 364.5 |
| N#CC1CCC[C-](C(N)=O)N1 | C | 364.6 |

CC(C)(C)C1CC(CO)OC1=O:

| ion formed | atom | deprotonation enthalpy (kcal/mol) |
| --- | --- | --- |
| CC(C)(C)[C-]1CC(CO)OC1=O | C | 361.6 |
| CC(C)(C)C1CC(C[O-])OC1=O | O | 362.3 |

N#CCCCB(O)O:

| ion formed | atom | deprotonation enthalpy (kcal/mol) |
| --- | --- | --- |
| N#CCCCB([O-])O | O | 346.2 |
| N#C[CH-]CCB(O)O | C | 365.2 |

CC(=O)c1cnnc(C(=O)O)c1:

| ion formed | atom | deprotonation enthalpy (kcal/mol) |
| --- | --- | --- |
| CC(=O)c1cnnc(C(=O)[O-])c1 | O | 333.9 |
| [CH2-]C(=O)c1cnnc(C(=O)O)c1 | C | 341.7 |

OCc1c[nH]c(Br)n1:

| ion formed | atom | deprotonation enthalpy (kcal/mol) |
| --- | --- | --- |
| OCc1c[n-]c(Br)n1 | N | 333.1 |
| [O-]Cc1c[nH]c(Br)n1 | O | 370.6 |

CC(=O)NC[N+](=O)[O-]:

| ion formed | atom | deprotonation enthalpy (kcal/mol) |
| --- | --- | --- |
| CC(=O)[N-]C[N+](=O)[O-] | N | 344.4 |
| CC(=O)N[CH-][N+](=O)[O-] | C | 344.8 |
| [CH2-]C(=O)NC[N+](=O)[O-] | C | 362.7 |